**Conformers (calculated, gas phase, atoms numbered as in the SMILES, hydrogens last, ±0.4 kJ/mol)**

**COc1cc(NC(C)=O)ccc1C(C)(C)CCl**

conformer	shape	ΔE (kJ/mol)
1	C1-O2-C3-C4 -1°; C4-C5-N6-C7 1°; C5-N6-C7-C8 177°; C11-C12-C13-C14 -118°; C12-C13-C16-Cl17 -58°	0.0
2	C1-O2-C3-C4 -1°; C4-C5-N6-C7 -4°; C5-N6-C7-C8 -177°; C11-C12-C13-C14 1°; C12-C13-C16-Cl17 -179°	1.6
3	C1-O2-C3-C4 -3°; C4-C5-N6-C7 178°; C5-N6-C7-C8 -176°; C11-C12-C13-C14 3°; C12-C13-C16-Cl17 -56°	6.7
4	C1-O2-C3-C4 -1°; C4-C5-N6-C7 -2°; C5-N6-C7-C8 -177°; C11-C12-C13-C14 -118°; C12-C13-C16-Cl17 180°	9.5

**C/C(=C\C(N)=O)N(C)C**

conformer	shape	ΔE (kJ/mol)
1	C2-C3-C4-N5 179°; C3-C4-N5-H14 -18°; C1-C2-N7-C8 -29°	0.0
2	C2-C3-C4-N5 -36°; C3-C4-N5-H14 -167°; C1-C2-N7-C8 -177°	14.4
3	C2-C3-C4-N5 33°; C3-C4-N5-H14 167°; C1-C2-N7-C8 -41°	14.7